Vibrations of CN1CCC[C@](C(N)=O)(C(=O)OCCl)[C@@]1(/C=N/O)C(=O)NC(=O)O, C12H17ClN4O7 (computed, isolated molecules, harmonic):

Vibrational wavenumbers, cm⁻¹: 26, 30, 38, 49, 53, 73, 85, 92, 102, 138, 144, 153, 162, 170, 192, 221, 228, 231, 237, 254, 285, 306, 324, 336, 350, 362, 387, 408, 411, 424, 427, 440, 455, 466, 500, 530, 535, 556, 574, 606, 614, 639, 682, 706, 735, 749, 753, 782, 787, 818, 864, 893, 906, 930, 944, 948, 988, 991, 1016, 1030, 1046, 1059, 1091, 1104, 1112, 1123, 1144, 1163, 1170, 1172, 1193, 1222, 1244, 1252, 1260, 1292, 1302, 1304, 1323, 1363, 1366, 1371, 1392, 1407, 1416, 1436, 1466, 1486, 1496, 1504, 1505, 1510, 1522, 1557, 1646, 1675, 1745, 1768, 1820, 1872, 2937, 2996, 3058, 3080, 3082, 3098, 3106, 3128, 3131, 3164, 3171, 3213, 3534, 3614, 3691, 3807, 3830
Zero-point energy: 829.5 kJ/mol
Entropy at 298.15 K (vibrations below 60 cm^-1 counted as 60): 682.0 J/(mol K)
Rotational constants (GHz): 0.278, 0.218, 0.205